Calculated reaction enthalpies from bond strengths (isolated molecules, 298.15 K, bond dissociation enthalpies in kcal/mol, ±0.5 kcal/mol)

[O-][N+]#Cc1ccncc1 + CCl -> C + [O-][N+]#Cc1ccnc(Cl)c1; broken H-C in [O-][N+]#Cc1ccncc1 107.9, C-Cl in CCl 83.6; formed H-C in C 104.7, C-Cl in [O-][N+]#Cc1ccnc(Cl)c1 92.5; ΔH 191.5 - 197.2 = -5.7 kcal/mol

NC(=O)C=CC=CCC(=O)O + [H][H] -> N + O=CC=CC=CCC(=O)O; broken N-C in NC(=O)C=CC=CCC(=O)O 97.7, H-H in [H][H] 104.1; formed N-H in N 107.2, C-H in O=CC=CC=CCC(=O)O 90.5; ΔH 201.8 - 197.7 = 4.1 kcal/mol

CC(=O)NCNS(=O)(=O)CS + CCl -> CNC(C)=O + O=S(=O)(CS)NCCl; broken N-C in CC(=O)NCNS(=O)(=O)CS 94.6, C-Cl in CCl 83.6; formed N-C in CNC(C)=O 94.3, C-Cl in O=S(=O)(CS)NCCl 81.1; ΔH 178.2 - 175.4 = 2.8 kcal/mol